Proton affinities (computed, gas phase, 298.15 K, ±0.02 eV)

O=C(C=CO)C[N+](=O)[O-]

ion formed: atom | proton affinity (eV)
O=[N+]([O-])CC(=[OH+])C=CO: O | 8.490

O=C(NC[N+](=O)[O-])OCBr

O=[N+]([O-])CNC(=[OH+])OCBr: O | 8.367

COc1ccc(C(=N)CCCO)cc1

COc1ccc(C(=[NH2+])CCCO)cc1: N | 10.467
C[OH+]c1ccc(C(=N)CCCO)cc1: O | 8.199

ClC1NC(Cl)C(Cl)S1

ClC1[NH2+]C(Cl)C(Cl)S1: N | 8.598
ClC1NC(Cl)C(Cl)[SH+]1: S | 7.942

CSCCC(Br)Cc1ccccc1

C[SH+]CCC(Br)Cc1ccccc1: S | 8.944

C=CC(NC(=O)c1ccccc1)C(C)(C)C

C=CC(NC(=[OH+])c1ccccc1)C(C)(C)C: O | 9.658

CC(C)C(O)C(=O)OCC=O

CC(C)C(O)C(=[OH+])OCC=O: O | 8.729
CC(C)C([OH2+])C(=O)OCC=O: O | 8.488
CC(C)C(O)C(=O)[OH+]CC=O: O | 8.047

N#COc1nnno1

N#COc1[nH+]nno1: N | 7.499
N#COc1n[nH+]no1: N | 7.199
N#COc1nn[nH+]o1: N | 6.777